Computed geometry and vibrations (gas phase, Å, at the energy minimum)

O=[N+]([O-])c1cccc2ccc(CO)cc12, C11H9NO3:

24
O=[N+]([O-])c1cccc2ccc(CO)cc12 C11H9NO3
H 2.5008 2.7833 2.2133
C 1.9431 0.5231 -0.2279
H 0.3221 -1.2981 -1.5650
C -0.0509 0.8174 1.0998
H 3.6595 1.6308 0.3246
O 2.1044 -0.2823 -2.3889
C -1.4460 -1.0947 -0.4102
H -1.5909 -2.5226 -1.9939
H -2.5166 -2.9423 -0.5514
C -2.2189 -2.1171 -1.1972
H -3.1145 -0.6618 0.8901
C -1.4009 0.4991 1.4002
H 0.1385 2.2464 2.6973
H -1.8766 1.0032 2.2309
C 2.6250 1.4220 0.5493
N 2.6992 -0.0620 -1.3418
C -0.1465 -0.7973 -0.7328
C 0.6555 1.7633 1.8791
C -2.0833 -0.4271 0.6645
C 1.9667 2.0613 1.6138
C 0.5870 0.1692 0.0065
O -3.4332 -1.5922 -1.7134
H -3.2142 -0.8521 -2.2839
O 3.8905 -0.2695 -1.1631

Frequencies (harmonic, cm-1): 43, 56, 75, 132, 168, 190, 217, 279, 330, 342, 367, 388, 430, 469, 481, 523, 564, 608, 664, 675, 732, 757, 763, 804, 814, 853, 880, 909, 913, 942, 986, 989, 997, 1032, 1075, 1092, 1166, 1176, 1194, 1204, 1232, 1257, 1287, 1355, 1381, 1389, 1406, 1409, 1421, 1479, 1495, 1513, 1549, 1581, 1619, 1652, 1683, 3034, 3097, 3180, 3185, 3200, 3209, 3225, 3226, 3832
Zero-point energy: 479.5 kJ/mol
Entropy at 298.15 K (vibrations below 60 cm^-1 counted as 60): 460.0 J/(mol K)
Rotational constants (GHz): 0.962, 0.458, 0.320

C=CN(C(=O)c1ccncn1)c1cnccc1C=O, C13H10N4O2:

29
C=CN(C(=O)c1ccncn1)c1cnccc1C=O C13H10N4O2
C -2.6050 -1.0027 0.2912
H -1.1187 1.8388 -4.0103
N 2.0956 -0.5786 3.3553
C -0.5874 -0.2746 -0.7404
H 0.5605 -1.8506 -1.6275
C 1.7445 0.3167 0.8105
H -3.5102 -0.7912 0.8420
H 3.9897 -1.1740 2.8104
H -1.7828 0.5348 -2.8759
O -3.0542 1.7104 1.0075
C 0.0806 1.4159 -2.3649
C -2.2631 -2.2976 -0.0776
C 0.9826 0.0062 2.9169
C 1.5672 0.8941 -0.5662
H 0.1839 0.1309 3.6353
N 0.3337 0.7315 -1.1615
C -2.0533 1.4318 0.3902
N -1.1474 -2.6066 -0.7453
C 3.0807 -0.7017 2.4627
C -0.3375 -1.6005 -1.0745
O 2.4774 1.5096 -1.0841
H -2.9085 -3.1279 0.1758
C 2.9630 -0.2466 1.1581
H 3.7686 -0.3136 0.4435
C -1.7490 0.0386 -0.0413
H -1.3122 2.1954 0.1206
C -1.0064 1.2449 -3.1179
N 0.7438 0.4529 1.6835
H 0.8638 2.1138 -2.6160

Frequencies (harmonic, cm-1): 20, 38, 49, 69, 85, 109, 117, 156, 182, 188, 197, 253, 286, 327, 354, 370, 400, 425, 456, 489, 524, 551, 624, 658, 668, 692, 713, 735, 757, 764, 809, 846, 864, 871, 886, 927, 951, 982, 984, 1001, 1008, 1011, 1015, 1022, 1064, 1091, 1144, 1178, 1179, 1206, 1225, 1235, 1256, 1302, 1319, 1321, 1363, 1386, 1418, 1426, 1444, 1455, 1504, 1524, 1600, 1616, 1627, 1637, 1684, 1733, 1756, 3016, 3167, 3172, 3185, 3186, 3196, 3211, 3226, 3232, 3269
Zero-point energy: 562.2 kJ/mol
Entropy at 298.15 K (vibrations below 60 cm^-1 counted as 60): 538.4 J/(mol K)
Rotational constants (GHz): 0.520, 0.349, 0.294

C#CC[C@@H]1CC[C@H](NC(C)=O)C1=O, C10H13NO2:

26
C#CC[C@@H]1CC[C@H](NC(C)=O)C1=O C10H13NO2
H 0.3539 -2.0328 3.3768
O -1.6538 1.5958 -2.4391
H 2.2825 -3.5134 -0.0727
H -2.3646 -0.7489 1.5109
H 0.2932 1.9053 -4.2701
H -1.3850 -2.1993 1.3376
C -0.2858 -0.4494 2.0662
C 0.3282 0.5858 1.1330
H 1.5756 -0.7995 3.0785
H 1.4695 2.4237 -3.0468
C -1.3834 -1.1181 1.2139
O 1.3833 1.1505 1.2914
C 1.3844 -2.2333 1.5686
H -0.7101 0.0862 2.9178
C -1.0901 -0.7103 -0.2406
C -0.4511 1.7321 -2.2917
H 1.1433 1.5306 -1.0010
H 0.0660 3.4377 -3.4402
H -0.3099 -1.3448 -0.6622
H -1.3899 1.3698 0.1574
H -1.9629 -0.7466 -0.8856
C -0.5490 0.7105 -0.0952
C 1.8562 -2.9135 0.6925
C 0.4164 2.4154 -3.3178
N 0.1918 1.2604 -1.1909
C 0.7915 -1.3941 2.6091

Frequencies (harmonic, cm-1): 30, 37, 55, 76, 98, 112, 137, 192, 228, 271, 328, 332, 346, 390, 483, 512, 561, 579, 588, 641, 645, 658, 660, 727, 773, 852, 881, 928, 943, 961, 1004, 1014, 1035, 1061, 1061, 1095, 1134, 1169, 1211, 1221, 1227, 1268, 1291, 1316, 1324, 1329, 1344, 1374, 1392, 1409, 1476, 1482, 1493, 1496, 1512, 1544, 1742, 1799, 2176, 2996, 3050, 3058, 3059, 3067, 3070, 3101, 3115, 3146, 3146, 3148, 3461, 3608
Zero-point energy: 562.5 kJ/mol
Entropy at 298.15 K (vibrations below 60 cm^-1 counted as 60): 488.0 J/(mol K)
Rotational constants (GHz): 1.487, 0.457, 0.445

FC(F)C/N=C/c1ccccc1, C9H9F2N:

21
FC(F)C/N=C/c1ccccc1 C9H9F2N
C 0.3397 -0.5313 -0.5538
H 3.3339 -1.1199 -0.6205
C -2.7359 2.3533 0.0058
N 1.4711 -0.4690 0.0232
H 3.0261 -1.5864 1.8440
F 1.6236 -2.9425 1.4700
H -3.5224 3.0805 0.1494
C -0.7064 0.4784 -0.3537
H 0.0897 -1.3552 -1.2322
C 2.4010 -1.5411 -0.2454
C 2.7154 -2.2559 1.0448
H -1.3668 3.3429 1.3333
H 2.0273 -2.2813 -0.9620
C -1.5205 2.5006 0.6739
C -1.9216 0.3371 -1.0218
H 0.4382 1.6670 1.0066
C -0.5092 1.5700 0.4965
F 3.7008 -3.1662 0.8286
H -2.0723 -0.5089 -1.6803
C -2.9358 1.2721 -0.8432
H -3.8758 1.1560 -1.3630

Frequencies (harmonic, cm-1): 30, 51, 71, 98, 163, 254, 290, 308, 410, 417, 465, 489, 535, 582, 626, 669, 704, 767, 863, 869, 911, 941, 996, 996, 1013, 1017, 1046, 1066, 1102, 1116, 1135, 1159, 1174, 1192, 1249, 1258, 1327, 1334, 1352, 1401, 1405, 1447, 1485, 1489, 1532, 1630, 1652, 1708, 3008, 3018, 3095, 3120, 3173, 3185, 3196, 3207, 3213
Zero-point energy: 430.7 kJ/mol
Entropy at 298.15 K (vibrations below 60 cm^-1 counted as 60): 432.4 J/(mol K)
Rotational constants (GHz): 3.043, 0.344, 0.335